Isomers of C7H9NOS (computed, gas phase, 298.15 K, from a machine-learned potential, ±0.8 kJ/mol)

isomer,relative enthalpy (kJ/mol)
N#CC[C@@H]1CC[C@H](S)C1=O,0.0
N#CC[C@@H]1CC[C@@H](S)C1=O,2.4